Calculated reaction energies (isolated molecules, 298.15 K, ±3 kJ/mol):

reaction: heat of reaction (kJ/mol)
- NCOC(=O)C(N)O + chlorine, ClCl -> NC(Cl)OC(=O)C(N)O + hydrogen chloride, Cl: -121.5
- NCOC(=O)C(N)O + chlorine, ClCl -> NCOC(=O)C(N)(O)Cl + hydrogen chloride, Cl: -141.5
- NCOC(=O)C(N)O -> NCOC(=O)C(N)=O + hydrogen, [H][H]: 18.3
- NCOC(=O)C(N)O + water, O -> NC(O)C(=O)O + NCO: 14.4
- NCOC(=O)C(N)[N+](=O)[O-] + water, O -> NC(C(=O)O)[N+](=O)[O-] + NCO: 23.3
- NCOC(=O)C(N)[N+](=O)[O-] + chlorine, ClCl -> NCOC(=O)C(N)(Cl)[N+](=O)[O-] + hydrogen chloride, Cl: -100.4
- NCOC(=O)C(N)[N+](=O)[O-] + methane, C -> CC(=O)OCN + NC[N+](=O)[O-]: 6.5
- NCOC(=O)C(N)[N+](=O)[O-] + chlorine, ClCl -> NC(Cl)OC(=O)C(N)[N+](=O)[O-] + hydrogen chloride, Cl: -116.8
- C#Cc1c[nH]c(=O)nc1N + methane, C -> acetylene, C#C + Cc1c[nH]c(=O)nc1N: 39.9
- C#Cc1c[nH]c(=O)nc1N + hydrogen, [H][H] -> C=Cc1c[nH]c(=O)nc1N: -160.8
- C#Cc1c[nH]c(=O)nc1N + chlorine, ClCl -> C#Cc1c(N)nc(=O)[nH]c1Cl + hydrogen chloride, Cl: -115.8
- C#Cc1c[nH]c(=O)nc1N + nitric acid, O[N+](=O)[O-] -> C#Cc1c(N)nc(=O)[nH]c1[N+](=O)[O-] + water, O: -91.9
- C=C(C)c1c[nH]c(=O)nc1N + water, O -> CC(CO)c1c[nH]c(=O)nc1N: -28.6
- C=C(C)c1c[nH]c(=O)nc1N + hydrogen chloride, Cl -> CC(CCl)c1c[nH]c(=O)nc1N: -48.7
- C=C(C)c1c[nH]c(=O)nc1N + 1,3-butadiene, C=CC=C -> CC1(c2c[nH]c(=O)nc2N)CC=CCC1: -144.4
- C=C(C)c1c[nH]c(=O)nc1N + hydrogen, [H][H] -> CC(C)c1c[nH]c(=O)nc1N: -113.5